Electron affinities of radicals, calculated (gas phase, 298.15 K, ±0.03 eV)

radical: anion; electron affinity (eV)
[CH2]S(=O)(=O)OC1CCCC1C(=O)OC: [CH2-]S(=O)(=O)OC1CCCC1C(=O)OC; 2.533